Castle cut from silicon carbide, C44H108Si38, heated, 1.5 ps at each temperature, calculated

| temperature (K) | bonds left from before heating | pieces | outcome |
| --- | --- | --- | --- |
| 300 | 100% | 1 | holds its shape |
| 700 | 100% | 1 | holds its shape |
| 1100 | 100% | 1 | holds its shape |
| 1600 | 100% | 1 | holds its shape |
| 2200 | 100% | 1 | holds its shape |